Computed bond strengths (isolated molecules, 298.15 K, ±2 kJ/mol)

**CC#CCC(F)(F)F**

bond: radicals formed | bond dissociation enthalpy (kJ/mol)
- C-C: methyl radical, [CH3] + [C]#CCC(F)(F)F | 531.3
- C-C: [C]#CC + [CH2]C(F)(F)F | 525.2
- C-C: [CH2]C#CC + F[C](F)F | 367.9
- C-F: CC#CC[C](F)F + fluorine atom, [F] | 534.9
- C-H: [CH2]C#CCC(F)(F)F + hydrogen atom, [H] | 383.6
- C-H: CC#C[CH]C(F)(F)F + hydrogen atom, [H] | 382.1

**CC(=O)CC#CCBr**

- C-C: methyl radical, [CH3] + O=[C]CC#CCBr | 360.5
- C-C: acetyl radical, C[C]=O + [CH2]C#CCBr | 297.6
- C-C: [CH2]C(C)=O + [C]#CCBr | 499.6
- C-C: [C]#CCC(C)=O + [CH2]Br | 513.0
- C-Br: [CH2]C#CCC(C)=O + bromine atom, [Br] | 239.1
- C-H: [CH2]C(=O)CC#CCBr + hydrogen atom, [H] | 401.1
- C-H: CC(=O)[CH]C#CCBr + hydrogen atom, [H] | 350.1
- C-H: CC(=O)CC#C[CH]Br + hydrogen atom, [H] | 369.6

**CC(=O)CC#CCC#N**

- C-C: methyl radical, [CH3] + N#CCC#CC[C]=O | 359.3
- C-C: acetyl radical, C[C]=O + [CH2]C#CCC#N | 300.1
- C-C: [CH2]C(C)=O + [C]#CCC#N | 499.3
- C-C: [C]#CCC(C)=O + [CH2]C#N | 478.6
- C-C: [CH2]C#CCC(C)=O + [C]#N | 440.6
- C-H: [CH2]C(=O)CC#CCC#N + hydrogen atom, [H] | 400.9
- C-H: CC(=O)[CH]C#CCC#N + hydrogen atom, [H] | 357.5
- C-H: CC(=O)CC#C[CH]C#N + hydrogen atom, [H] | 349.0

**CC(=O)CC#CCF**

- C-C: methyl radical, [CH3] + O=[C]CC#CCF | 359.3
- C-C: acetyl radical, C[C]=O + [CH2]C#CCF | 298.5
- C-C: [CH2]C(C)=O + [C]#CCF | 497.2
- C-C: [C]#CCC(C)=O + [CH2]F | 516.5
- C-F: [CH2]C#CCC(C)=O + fluorine atom, [F] | 408.7
- C-H: [CH2]C(=O)CC#CCF + hydrogen atom, [H] | 401.3
- C-H: CC(=O)[CH]C#CCF + hydrogen atom, [H] | 349.9
- C-H: CC(=O)CC#C[CH]F + hydrogen atom, [H] | 371.4

**CC(=O)CC#CCN**

- C-C: methyl radical, [CH3] + NCC#CC[C]=O | 356.9
- C-C: acetyl radical, C[C]=O + [CH2]C#CCN | 297.4
- C-C: [CH2]C(C)=O + [C]#CCN | 490.8
- C-C: [C]#CCC(C)=O + [CH2]N | 489.1
- C-N: [CH2]C#CCC(C)=O + amino radical, [NH2] | 307.2
- C-H: [CH2]C(=O)CC#CCN + hydrogen atom, [H] | 401.5
- C-H: CC(=O)[CH]C#CCN + hydrogen atom, [H] | 346.6
- C-H: CC(=O)CC#C[CH]N + hydrogen atom, [H] | 340.6
- N-H: CC(=O)CC#CC[NH] + hydrogen atom, [H] | 423.7

**CC(=O)NCC#CCN**

- C-C: methyl radical, [CH3] + NCC#CCN[C]=O | 370.5
- C-N: acetyl radical, C[C]=O + [NH]CC#CCN | 403.2
- C-N: CC([NH])=O + [CH2]C#CCN | 344.0
- C-C: [CH2]NC(C)=O + [C]#CCN | 483.9
- C-C: [C]#CCNC(C)=O + [CH2]N | 490.3
- C-N: [CH2]C#CCNC(C)=O + amino radical, [NH2] | 308.7
- C-H: [CH2]C(=O)NCC#CCN + hydrogen atom, [H] | 412.4
- N-H: CC(=O)[N]CC#CCN + hydrogen atom, [H] | 452.8
- C-H: CC(=O)N[CH]C#CCN + hydrogen atom, [H] | 342.7
- C-H: CC(=O)NCC#C[CH]N + hydrogen atom, [H] | 340.4
- N-H: CC(=O)NCC#CC[NH] + hydrogen atom, [H] | 424.0

**CC(=O)NCC#CCS**

- C-C: methyl radical, [CH3] + O=[C]NCC#CCS | 371.0
- C-N: acetyl radical, C[C]=O + [NH]CC#CCS | 403.4
- C-N: CC([NH])=O + [CH2]C#CCS | 343.5
- C-C: [CH2]NC(C)=O + [C]#CCS | 487.9
- C-C: [C]#CCNC(C)=O + [CH2]S | 490.4
- C-S: [CH2]C#CCNC(C)=O + sulfanyl radical, [SH] | 258.5
- C-H: [CH2]C(=O)NCC#CCS + hydrogen atom, [H] | 412.4
- N-H: CC(=O)[N]CC#CCS + hydrogen atom, [H] | 453.5
- C-H: CC(=O)N[CH]C#CCS + hydrogen atom, [H] | 342.0
- C-H: CC(=O)NCC#C[CH]S + hydrogen atom, [H] | 349.9
- S-H: CC(=O)NCC#CC[S] + hydrogen atom, [H] | 366.5

**CC(=O)OCC#CCS**

- C-C: methyl radical, [CH3] + O=[C]OCC#CCS | 396.1
- C-O: acetyl radical, C[C]=O + [O]CC#CCS | 418.9
- C-O: CC([O])=O + [CH2]C#CCS | 310.2
- C-C: [CH2]OC(C)=O + [C]#CCS | 508.0
- C-C: [C]#CCOC(C)=O + [CH2]S | 490.8
- C-S: [CH2]C#CCOC(C)=O + sulfanyl radical, [SH] | 258.1
- C-H: [CH2]C(=O)OCC#CCS + hydrogen atom, [H] | 412.6
- C-H: CC(=O)O[CH]C#CCS + hydrogen atom, [H] | 363.9
- C-H: CC(=O)OCC#C[CH]S + hydrogen atom, [H] | 347.1
- S-H: CC(=O)OCC#CC[S] + hydrogen atom, [H] | 367.4